# Bond lengths and angles (calculated, gas phase, atoms numbered as in the SMILES, hydrogens last)

## CO[C@](O)(C=O)[P@@](CC(F)(F)F)n1ncnn1

{"bond": "C1-O2", "length_angstrom": 1.429}
{"bond": "O2-C3", "length_angstrom": 1.391}
{"bond": "C3-O4", "length_angstrom": 1.394}
{"bond": "C3-C5", "length_angstrom": 1.530}
{"bond": "C5=O6", "length_angstrom": 1.207}
{"bond": "C3-P7", "length_angstrom": 1.881}
{"bond": "P7-C8", "length_angstrom": 1.836}
{"bond": "C8-C9", "length_angstrom": 1.505}
{"bond": "C9-F10", "length_angstrom": 1.336}
{"bond": "C9-F11", "length_angstrom": 1.338}
{"bond": "C9-F12", "length_angstrom": 1.338}
{"bond": "P7-N13", "length_angstrom": 1.763}
{"bond": "N13:N14", "length_angstrom": 1.332}
{"bond": "N14:C15", "length_angstrom": 1.321}
{"bond": "C15:N16", "length_angstrom": 1.353}
{"bond": "N16:N17", "length_angstrom": 1.304}
{"bond": "N17:N13", "length_angstrom": 1.333}

{"angle": "C1-O2-C3", "value_degrees": 113.9}
{"angle": "O2-C3-O4", "value_degrees": 113.2}
{"angle": "O2-C3-C5", "value_degrees": 110.4}
{"angle": "O2-C3-P7", "value_degrees": 109.5}
{"angle": "O4-C3-C5", "value_degrees": 109.3}
{"angle": "O4-C3-P7", "value_degrees": 104.6}
{"angle": "C5-C3-P7", "value_degrees": 109.7}
{"angle": "C3-C5-O6", "value_degrees": 120.5}
{"angle": "C3-P7-C8", "value_degrees": 95.6}
{"angle": "C3-P7-N13", "value_degrees": 98.5}
{"angle": "C8-P7-N13", "value_degrees": 98.2}
{"angle": "P7-C8-C9", "value_degrees": 112.1}
{"angle": "C8-C9-F10", "value_degrees": 111.0}
{"angle": "C8-C9-F11", "value_degrees": 111.9}

## CO[C@](O)(CC(C)=O)Oc1cnccn1

{"bond": "C1-O2", "length_angstrom": 1.429}
{"bond": "O2-C3", "length_angstrom": 1.366}
{"bond": "C3-O4", "length_angstrom": 1.378}
{"bond": "C3-C5", "length_angstrom": 1.528}
{"bond": "C5-C6", "length_angstrom": 1.518}
{"bond": "C6-C7", "length_angstrom": 1.501}
{"bond": "C6=O8", "length_angstrom": 1.212}
{"bond": "C3-O9", "length_angstrom": 1.451}
{"bond": "O9-C10", "length_angstrom": 1.343}
{"bond": "C10:C11", "length_angstrom": 1.408}
{"bond": "C11:N12", "length_angstrom": 1.317}
{"bond": "N12:C13", "length_angstrom": 1.346}
{"bond": "C13:C14", "length_angstrom": 1.376}
{"bond": "C14:N15", "length_angstrom": 1.346}
{"bond": "N15:C10", "length_angstrom": 1.319}

{"angle": "C1-O2-C3", "value_degrees": 115.1}
{"angle": "O2-C3-O4", "value_degrees": 110.0}
{"angle": "O2-C3-C5", "value_degrees": 107.8}
{"angle": "O2-C3-O9", "value_degrees": 105.6}
{"angle": "O4-C3-C5", "value_degrees": 112.7}
{"angle": "O4-C3-O9", "value_degrees": 110.6}
{"angle": "C5-C3-O9", "value_degrees": 109.9}
{"angle": "C3-C5-C6", "value_degrees": 112.2}
{"angle": "C5-C6-C7", "value_degrees": 117.4}
{"angle": "C5-C6-O8", "value_degrees": 120.0}
{"angle": "C7-C6-O8", "value_degrees": 122.6}
{"angle": "C3-O9-C10", "value_degrees": 119.7}
{"angle": "O9-C10-C11", "value_degrees": 116.7}
{"angle": "O9-C10-N15", "value_degrees": 121.3}

## CO[C@](O)(CO)[C@H](C)c1nccnc1/C=C/n1ccnn1

{"bond": "C1-O2", "length_angstrom": 1.420}
{"bond": "O2-C3", "length_angstrom": 1.406}
{"bond": "C3-O4", "length_angstrom": 1.407}
{"bond": "C3-C5", "length_angstrom": 1.533}
{"bond": "C5-O6", "length_angstrom": 1.413}
{"bond": "C3-C7", "length_angstrom": 1.543}
{"bond": "C7-C8", "length_angstrom": 1.530}
{"bond": "C7-C9", "length_angstrom": 1.509}
{"bond": "C9:N10", "length_angstrom": 1.338}
{"bond": "N10:C11", "length_angstrom": 1.330}
{"bond": "C11:C12", "length_angstrom": 1.388}
{"bond": "C12:N13", "length_angstrom": 1.326}
{"bond": "N13:C14", "length_angstrom": 1.341}
{"bond": "C14-C15", "length_angstrom": 1.463}
{"bond": "C15=C16", "length_angstrom": 1.336}
{"bond": "C16-N17", "length_angstrom": 1.400}
{"bond": "N17:C18", "length_angstrom": 1.356}
{"bond": "C18:C19", "length_angstrom": 1.367}
{"bond": "C19:N20", "length_angstrom": 1.364}
{"bond": "N20:N21", "length_angstrom": 1.298}
{"bond": "C14:C9", "length_angstrom": 1.409}
{"bond": "N21:N17", "length_angstrom": 1.350}

{"angle": "C1-O2-C3", "value_degrees": 116.0}
{"angle": "O2-C3-O4", "value_degrees": 110.6}
{"angle": "O2-C3-C5", "value_degrees": 108.8}
{"angle": "O2-C3-C7", "value_degrees": 104.8}
{"angle": "O4-C3-C5", "value_degrees": 108.3}
{"angle": "O4-C3-C7", "value_degrees": 112.2}
{"angle": "C5-C3-C7", "value_degrees": 112.1}
{"angle": "C3-C5-O6", "value_degrees": 112.2}
{"angle": "C3-C7-C8", "value_degrees": 111.9}
{"angle": "C3-C7-C9", "value_degrees": 111.5}
{"angle": "C8-C7-C9", "value_degrees": 109.8}
{"angle": "C7-C9-N10", "value_degrees": 114.8}
{"angle": "C7-C9-C14", "value_degrees": 124.8}
{"angle": "N10-C9-C14", "value_degrees": 120.4}